Conformers, calculated (isolated molecules, atoms numbered as in the SMILES, hydrogens last, machine-learned potential, ±0.1 kcal/mol):

N=C(CCl)COC(F)(F)F

conformer: shape | energy above the lowest (kcal/mol)
- 1: N1-C2-C3-Cl4 -2°; N1-C2-C5-O6 -141°; C2-C5-O6-C7 -177°; C5-O6-C7-F8 -180° | 0.00
- 2: N1-C2-C3-Cl4 -124°; N1-C2-C5-O6 -2°; C2-C5-O6-C7 -179°; C5-O6-C7-F8 -180°; hydrogen bond N1-H···O6 2.18 Å | 0.04
- 3: N1-C2-C3-Cl4 127°; N1-C2-C5-O6 6°; C2-C5-O6-C7 -118°; C5-O6-C7-F8 58°; hydrogen bond N1-H···O6 2.23 Å | 0.55
- 4: N1-C2-C3-Cl4 -130°; N1-C2-C5-O6 -6°; C2-C5-O6-C7 -105°; C5-O6-C7-F8 55°; hydrogen bond N1-H···O6 2.25 Å | 0.57
- 5: N1-C2-C3-Cl4 -120°; N1-C2-C5-O6 -136°; C2-C5-O6-C7 -173°; C5-O6-C7-F8 60° | 1.24

CC(C)CC(=N)OCOC(F)(F)F

- 1: C1-C2-C4-C5 -60°; C2-C4-C5-N6 -88°; C4-C5-O7-C8 -175°; C5-O7-C8-O9 81°; O7-C8-O9-C10 91° | 0.00
- 2: C1-C2-C4-C5 178°; C2-C4-C5-N6 -79°; C4-C5-O7-C8 -176°; C5-O7-C8-O9 179°; O7-C8-O9-C10 -91° | 0.26
- 3: C1-C2-C4-C5 -59°; C2-C4-C5-N6 -88°; C4-C5-O7-C8 -177°; C5-O7-C8-O9 177°; O7-C8-O9-C10 92° | 0.89
- 4: C1-C2-C4-C5 -176°; C2-C4-C5-N6 -117°; C4-C5-O7-C8 -172°; C5-O7-C8-O9 -73°; O7-C8-O9-C10 -78° | 2.03
- 5: C1-C2-C4-C5 -60°; C2-C4-C5-N6 -77°; C4-C5-O7-C8 173°; C5-O7-C8-O9 73°; O7-C8-O9-C10 87° | 2.38

CC(C)(C)/C=C/S

- 1: C1-C2-C5-C6 0°; C5-C6-S7-H19 0° | 0.00
- 2: C1-C2-C5-C6 -1°; C5-C6-S7-H19 -179° | 0.31